Molecules relaxed and distorted, computed positions (bohr). Atoms in the order of the SMILES, hydrogens last

S=C(Nc1ccccc1)NC1CC1

Relaxed:
atom x y z
S1 4.949 2.216 3.560
C2 2.686 0.907 1.821
N3 2.198 -1.624 2.014
C4 0.385 -3.061 0.689
C5 1.134 -5.306 -0.472
C6 -0.632 -6.803 -1.710
C7 -3.148 -6.056 -1.835
C8 -3.896 -3.822 -0.676
C9 -2.149 -2.336 0.609
N10 1.245 2.202 0.158
C11 1.675 4.809 -0.395
C12 -0.569 6.287 -1.287
C13 0.516 6.742 1.305
H14 3.501 -2.548 3.045
H15 3.100 -5.859 -0.404
H16 -0.032 -8.541 -2.598
H17 -4.515 -7.213 -2.816
H18 -5.855 -3.245 -0.726
H19 -2.747 -0.645 1.587
H20 0.205 1.202 -1.084
H21 3.509 5.236 -1.190
H22 -0.264 7.687 -2.735
H23 -2.351 5.298 -1.398
H24 1.576 8.450 1.632
H25 -0.523 6.029 2.906

0.2844 hartree higher:
atom x y z
S1 5.026 2.130 3.732
C2 2.533 0.905 1.916
N3 2.081 -1.570 2.209
C4 0.145 -3.015 0.666
C5 1.299 -5.332 -0.188
C6 -0.033 -6.746 -1.609
C7 -3.215 -6.268 -1.709
C8 -3.920 -3.873 -0.700
C9 -2.088 -2.245 0.903
N10 1.127 1.986 0.141
C11 1.873 4.643 -0.587
C12 -0.584 6.298 -1.341
C13 0.453 6.505 1.550
H14 3.486 -2.270 2.960
H15 3.051 -5.899 -0.493
H16 -0.217 -8.567 -2.320
H17 -4.608 -7.186 -2.630
H18 -6.036 -3.479 -0.734
H19 -3.023 -0.408 1.419
H20 0.151 1.049 -1.032
H21 3.375 5.250 -1.064
H22 -0.377 7.480 -2.857
H23 -2.297 5.537 -1.466
H24 1.409 8.501 1.727
H25 -0.913 6.102 3.238

OB(O)/C=C/C=C/C1CC1

0.0372 hartree higher:
atom x y z
O1 4.032 3.498 7.908
B2 3.995 3.027 5.379
O3 6.007 3.862 3.980
C4 1.688 1.592 4.271
C5 1.385 1.017 1.810
C6 -0.768 -0.306 0.761
C7 -1.005 -0.837 -1.708
C8 -3.157 -2.160 -2.848
C9 -2.696 -3.883 -5.077
C10 -4.000 -1.408 -5.470
H11 5.531 4.393 8.398
H12 5.877 3.462 2.222
H13 -0.248 0.840 5.944
H14 2.825 1.556 0.441
H15 -2.244 -0.873 2.066
H16 0.491 -0.256 -2.992
H17 -4.627 -2.727 -1.550
H18 -3.806 -5.589 -5.189
H19 -0.769 -4.061 -5.724
H20 -2.954 0.089 -6.382
H21 -6.002 -1.418 -5.853

Relaxed:
atom x y z
O1 4.032 3.498 7.908
B2 3.995 3.027 5.379
O3 6.007 3.862 3.980
C4 1.688 1.592 4.271
C5 1.385 1.017 1.810
C6 -0.768 -0.306 0.761
C7 -1.005 -0.837 -1.708
C8 -3.157 -2.160 -2.848
C9 -2.696 -3.883 -5.077
C10 -4.000 -1.408 -5.470
H11 5.531 4.393 8.398
H12 5.877 3.462 2.222
H13 0.198 1.013 5.559
H14 2.825 1.556 0.441
H15 -2.244 -0.873 2.066
H16 0.491 -0.256 -2.992
H17 -4.627 -2.727 -1.550
H18 -3.806 -5.589 -5.189
H19 -0.769 -4.061 -5.724
H20 -2.954 0.089 -6.382
H21 -6.002 -1.418 -5.853

CC(=O)O/C=C\[C@@H](O)c1ccco1

Relaxed:
atom x y z
C1 5.793 -4.307 -1.330
C2 3.098 -5.055 -0.921
O3 2.342 -7.133 -0.424
O4 1.562 -3.004 -1.198
C5 -1.001 -3.395 -0.915
C6 -2.599 -1.478 -1.168
C7 -1.846 1.176 -1.766
O8 -3.656 2.131 -3.515
C9 -1.771 2.761 0.569
C10 -2.089 2.313 3.069
C11 -1.776 4.698 4.316
C12 -1.300 6.405 2.474
O13 -1.278 5.264 0.166
H14 6.289 -2.781 -0.045
H15 6.023 -3.607 -3.248
H16 7.005 -5.929 -1.019
H17 -1.542 -5.312 -0.484
H18 -4.594 -1.836 -0.931
H19 0.032 1.187 -2.629
H20 -3.362 3.914 -3.690
H21 -2.489 0.509 3.912
H22 -1.896 5.079 6.308
H23 -0.947 8.403 2.478

0.0164 hartree higher:
atom x y z
C1 5.831 -4.348 -1.304
C2 3.114 -5.110 -0.860
O3 2.307 -7.171 -0.510
O4 1.587 -2.994 -1.203
C5 -0.990 -3.430 -0.966
C6 -2.595 -1.503 -1.216
C7 -1.816 1.179 -1.793
O8 -3.619 2.096 -3.524
C9 -1.707 2.757 0.552
C10 -2.102 2.243 3.095
C11 -1.829 4.774 4.334
C12 -1.359 6.423 2.449
O13 -1.263 5.228 0.100
H14 6.249 -2.722 -0.031
H15 6.015 -3.607 -3.294
H16 7.065 -5.936 -1.003
H17 -1.582 -5.334 -0.485
H18 -4.652 -1.829 -0.933
H19 0.085 1.172 -2.669
H20 -3.295 3.932 -3.692
H21 -2.486 0.564 3.886
H22 -1.955 5.052 6.307
H23 -0.952 8.332 2.461

CC(=O)[C@@H](N)C(=O)NCC(=O)O

Relaxed:
atom x y z
C1 1.222 4.559 0.522
C2 3.015 2.625 -0.502
O3 5.206 2.505 0.142
C4 2.032 0.720 -2.473
N5 3.836 -1.320 -2.719
C6 -0.588 -0.205 -1.702
O7 -2.478 1.081 -1.994
N8 -0.611 -2.519 -0.625
C9 -2.834 -3.357 0.662
C10 -3.275 -1.912 3.097
O11 -1.879 -0.362 3.991
O12 -5.470 -2.609 4.166
H13 0.012 5.312 -0.958
H14 2.297 6.041 1.445
H15 -0.012 3.634 1.891
H16 1.739 1.822 -4.202
H17 5.544 -0.691 -2.124
H18 3.985 -1.910 -4.526
H19 1.086 -3.343 -0.373
H20 -2.688 -5.358 1.108
H21 -4.491 -3.088 -0.528
H22 -5.646 -1.627 5.694

0.0221 hartree higher:
atom x y z
C1 1.236 4.501 0.502
C2 2.946 2.631 -0.499
O3 5.182 2.475 0.132
C4 2.003 0.770 -2.459
N5 3.850 -1.323 -2.755
C6 -0.549 -0.214 -1.707
O7 -2.395 1.097 -1.980
N8 -0.551 -2.516 -0.664
C9 -2.778 -3.350 0.673
C10 -3.327 -1.985 3.118
O11 -1.810 -0.326 4.003
O12 -5.503 -2.624 4.153
H13 0.000 5.380 -0.888
H14 2.381 6.131 1.487
H15 -0.028 3.632 1.918
H16 1.726 1.829 -4.203
H17 5.531 -0.757 -2.100
H18 3.939 -1.935 -4.531
H19 1.092 -3.319 -0.419
H20 -2.719 -5.429 1.070
H21 -4.552 -3.080 -0.501
H22 -5.637 -1.611 5.633

C#CC[C@@H](CSC)C(=O)O

Relaxed:
atom x y z
C1 5.717 -0.014 1.167
C2 3.777 -1.045 0.561
C3 1.398 -2.255 -0.138
C4 -0.806 -1.316 1.473
C5 -1.264 1.533 1.284
S6 -2.286 2.586 -1.807
C7 0.670 3.613 -3.164
C8 -3.154 -2.796 0.787
O9 -3.215 -4.618 -0.566
O10 -5.231 -1.866 1.934
H11 7.444 0.864 1.690
H12 0.973 -1.898 -2.125
H13 1.568 -4.295 0.061
H14 -0.417 -1.743 3.461
H15 -2.738 2.080 2.605
H16 0.458 2.546 1.785
H17 1.486 5.126 -2.038
H18 0.222 4.335 -5.034
H19 2.020 2.077 -3.337
H20 -6.622 -2.919 1.399

0.0508 hartree higher:
atom x y z
C1 5.589 0.064 1.157
C2 3.681 -1.014 0.658
C3 1.417 -2.301 -0.205
C4 -0.627 -1.417 1.521
C5 -1.256 1.613 1.328
S6 -2.345 2.491 -1.923
C7 0.773 3.579 -3.268
C8 -3.187 -2.754 0.835
O9 -3.137 -4.530 -0.577
O10 -5.263 -1.966 1.905
H11 7.429 0.951 1.699
H12 0.870 -1.881 -2.197
H13 1.530 -4.239 -0.040
H14 -0.444 -1.788 3.427
H15 -2.891 2.030 2.601
H16 0.417 2.472 1.829
H17 1.618 5.137 -2.182
H18 0.092 4.326 -4.985
H19 1.970 1.973 -3.233
H20 -6.490 -2.928 1.433

CC(=O)NC(=S)CCF

0.0408 hartree higher:
atom x y z
C1 -4.557 -0.379 -2.247
C2 -1.921 -0.100 -1.726
O3 -0.522 1.301 -2.803
N4 -1.024 -1.746 0.252
C5 1.435 -1.789 1.142
S6 1.756 -4.182 3.222
C7 3.374 -0.143 0.510
C8 2.883 2.506 1.829
F9 2.907 2.373 4.203
H10 -5.092 -2.400 -2.078
H11 -4.951 0.338 -4.160
H12 -5.673 0.616 -0.864
H13 -2.414 -2.943 0.939
H14 5.194 -0.766 1.271
H15 3.325 0.209 -1.485
H16 4.292 3.896 1.025
H17 1.027 3.298 1.072

Relaxed:
atom x y z
C1 -4.665 -0.455 -2.238
C2 -1.888 -0.122 -1.705
O3 -0.563 1.346 -2.851
N4 -1.032 -1.637 0.265
C5 1.372 -1.929 1.251
S6 1.898 -4.234 3.229
C7 3.374 -0.051 0.521
C8 2.880 2.552 1.616
F9 2.899 2.428 4.234
H10 -5.226 -2.432 -2.169
H11 -5.077 0.329 -4.085
H12 -5.749 0.572 -0.816
H13 -2.276 -2.895 0.974
H14 5.164 -0.757 1.233
H15 3.458 0.138 -1.527
H16 4.368 3.847 1.037
H17 1.059 3.301 1.031